Geometry and vibrations of CO/N=C(/O)c1csc(C#Cc2cccnc2C(C)C)n1, C15H15N3O2S, calculated (gas phase, Å, at the energy minimum):

36
CO/N=C(/O)c1csc(C#Cc2cccnc2C(C)C)n1 C15H15N3O2S
C -3.78 -2.20 -0.43
H 2.00 2.09 -3.67
C 0.11 0.21 1.05
H 5.72 3.32 0.53
H -6.79 -3.72 2.09
H 3.86 0.04 -2.22
C 2.29 1.42 -1.65
C -2.93 -1.62 0.62
H 2.29 -0.32 -2.95
H 3.60 2.47 -3.01
C -6.52 -3.63 1.04
O -3.32 -2.04 -1.69
C 3.06 1.90 2.05
H -7.27 -3.06 0.50
H 2.20 3.41 -2.51
C 2.54 2.41 -2.78
C 4.28 2.56 1.93
H 2.64 1.68 3.01
C 4.77 2.81 0.66
C 2.39 1.52 0.89
C 2.96 1.83 -0.37
H -6.42 -4.62 0.60
C -1.11 -0.50 1.17
H 1.22 1.36 -1.46
N 4.13 2.46 -0.46
H 2.57 -0.71 -1.25
C 2.78 0.02 -2.04
C -3.10 -1.63 1.98
H -3.90 -2.06 2.55
H -2.49 -1.54 -1.61
S -1.80 -0.80 2.73
H 4.83 2.88 2.81
C 1.15 0.82 0.98
O -5.27 -2.95 1.03
N -4.88 -2.83 -0.31
N -1.80 -0.98 0.18

Frequencies (harmonic, cm-1): 9, 17, 22, 26, 54, 83, 88, 103, 140, 144, 181, 182, 186, 224, 241, 264, 267, 292, 309, 321, 348, 371, 392, 406, 432, 479, 518, 533, 565, 570, 577, 580, 604, 613, 621, 636, 712, 724, 760, 792, 793, 817, 840, 884, 917, 934, 937, 967, 980, 990, 998, 1059, 1092, 1099, 1110, 1130, 1140, 1158, 1176, 1186, 1222, 1225, 1248, 1296, 1308, 1318, 1324, 1344, 1383, 1386, 1399, 1419, 1463, 1470, 1480, 1487, 1492, 1496, 1508, 1516, 1519, 1521, 1548, 1604, 1630, 1710, 2276, 3032, 3041, 3044, 3054, 3113, 3115, 3118, 3120, 3136, 3149, 3175, 3196, 3216, 3303, 3695
Zero-point energy: 727.9 kJ/mol
Entropy at 298.15 K (vibrations below 60 cm^-1 counted as 60): 623.5 J/(mol K)
Rotational constants (GHz): 0.673, 0.107, 0.094